# Tautomeric equilibria (computed, isolated molecules, 298.15 K, ±0.02 eV)

| tautomer A | tautomer B | ΔH (A to B) (eV) | ΔG (A to B) (eV) | B at equilibrium (%) |
| --- | --- | --- | --- | --- |
| CC#CC(Nc1ccc(F)cc1)=C(O)O | CC#CC(Nc1ccc(F)cc1)C(=O)O | -0.505 | -0.509 | >99 |
| CC#CC(=Nc1ccc(F)cc1)C(O)O | CC#CC(Nc1ccc(F)cc1)C(=O)O | -0.618 | -0.594 | >99 |
| CC#CNC(=C(O)O)S(C)=O | CC#CNC(C(=O)O)S(C)=O | -0.777 | -0.775 | >99 |
| CC#CNC(=C(O)O)[N+](=O)[O-] | CC#CNC(C(=O)O)[N+](=O)[O-] | -0.435 | -0.492 | >99 |
| CC#CNC(C(=O)O)=[N+]([O-])O | CC#CNC(C(=O)O)[N+](=O)[O-] | -0.297 | -0.334 | >99 |
| C=C(O)C(=N)C(O)O | CC(=O)C(N)C(=O)O | -1.284 | -1.310 | >99 |
| CC(=O)C(N)=C(O)O | CC(=O)C(N)C(=O)O | -0.377 | -0.378 | >99 |
| CC(O)C(=N)C(=O)O | CC(=O)C(N)C(=O)O | -0.380 | -0.397 | >99 |
| CC(O)=C(N)C(=O)O | CC(=O)C(N)C(=O)O | -0.034 | -0.068 | 93 |
| C=C(O)C(=Nc1ccncc1)C(O)O | CC(=O)C(Nc1ccncc1)C(=O)O | -1.443 | -1.463 | >99 |
| CC(O)=C(N=c1cc[nH]cc1)C(=O)O | CC(=O)C(Nc1ccncc1)C(=O)O | -0.400 | -0.450 | >99 |
| C=C(O)C(N=c1cc[nH]cc1)C(=O)O | CC(=O)C(Nc1ccncc1)C(=O)O | -0.833 | -0.885 | >99 |
| CC(O)C(=Nc1ccncc1)C(=O)O | CC(=O)C(Nc1ccncc1)C(=O)O | -0.481 | -0.500 | >99 |
| CC(O)=CC(NC(F)F)C(=O)O | CC(=O)CC(NC(F)F)C(=O)O | -0.409 | -0.426 | >99 |
| C=C(O)CC(NC(F)F)=C(O)O | CC(=O)CC(NC(F)F)C(=O)O | -1.446 | -1.438 | >99 |
| CC(=O)CC(NC(F)F)=C(O)O | CC(=O)CC(NC(F)F)C(=O)O | -0.849 | -0.817 | >99 |
| CC(O)=CC(NC(F)F)=C(O)O | CC(=O)CC(NC(F)F)C(=O)O | -1.247 | -1.236 | >99 |
| C=C(O)CNC(C(=O)O)S(C)(=O)=O | CC(=O)CNC(C(=O)O)S(C)(=O)=O | -0.536 | -0.558 | >99 |
| CC(=O)CNC(=C(O)O)S(C)(=O)=O | CC(=O)CNC(C(=O)O)S(C)(=O)=O | -0.570 | -0.576 | >99 |
| C=C(O)CNC(=C(O)O)S(C)(=O)=O | CC(=O)CNC(C(=O)O)S(C)(=O)=O | -1.077 | -1.155 | >99 |
| CC(O)=CNC(C(=O)O)S(C)(=O)=O | CC(=O)CNC(C(=O)O)S(C)(=O)=O | -0.338 | -0.362 | >99 |
| C=C(O)CNC(CCO)C(=O)O | CC(=O)CNC(CCO)C(=O)O | -0.597 | -0.647 | >99 |
| C=C(O)CNC(CCO)=C(O)O | CC(=O)CNC(CCO)C(=O)O | -1.413 | -1.424 | >99 |
| CC(O)=CNC(CCO)C(=O)O | CC(=O)CNC(CCO)C(=O)O | -0.410 | -0.400 | >99 |
| CC(=O)CNC(CCO)=C(O)O | CC(=O)CNC(CCO)C(=O)O | -0.835 | -0.845 | >99 |
| C=C(O)CNC(OC(C)=O)C(=O)O | CC(=O)CNC(OC(C)=O)C(=O)O | -0.489 | -0.517 | >99 |
| C=C(O)OC(NCC(C)=O)C(=O)O | CC(=O)CNC(OC(C)=O)C(=O)O | -1.156 | -1.201 | >99 |
| C=C(O)CNC(OC(=C)O)=C(O)O | CC(=O)CNC(OC(C)=O)C(=O)O | -2.712 | -2.733 | >99 |
| CC(=O)OC(NC=C(C)O)C(=O)O | CC(=O)CNC(OC(C)=O)C(=O)O | -0.335 | -0.372 | >99 |
| CC(=O)NC(NCN)=C(O)O | CC(=O)NC(NCN)C(=O)O | -0.948 | -0.920 | >99 |
| C=C(O)NC(NCN)C(=O)O | CC(=O)NC(NCN)C(=O)O | -1.211 | -1.226 | >99 |
| CC(O)=NC(NCN)C(=O)O | CC(=O)NC(NCN)C(=O)O | -0.591 | -0.610 | >99 |
| CC(O)=NC(NCN)=C(O)O | CC(=O)NC(NCN)C(=O)O | -1.267 | -1.264 | >99 |
| CC(O)=NNC(C(=O)O)=[N+]([O-])O | CC(=O)NNC(C(=O)O)[N+](=O)[O-] | -0.512 | -0.589 | >99 |
| C=C(O)NNC(=C(O)O)[N+](=O)[O-] | CC(=O)NNC(C(=O)O)[N+](=O)[O-] | -1.454 | -1.552 | >99 |
| C=C(O)NNC(C(=O)O)[N+](=O)[O-] | CC(=O)NNC(C(=O)O)[N+](=O)[O-] | -0.965 | -0.996 | >99 |
| CC(O)=NNC(C(=O)O)[N+](=O)[O-] | CC(=O)NNC(C(=O)O)[N+](=O)[O-] | -0.236 | -0.255 | >99 |
| CC(O)=NNC(C(=O)O)c1ccc(C#N)cc1 | CC(=O)NNC(C(=O)O)c1ccc(C#N)cc1 | -0.306 | -0.348 | >99 |
| CC(O)=NNC(=C(O)O)c1ccc(C#N)cc1 | CC(=O)NNC(C(=O)O)c1ccc(C#N)cc1 | -1.046 | -1.112 | >99 |
| C=C(O)NNC(=C(O)O)c1ccc(C#N)cc1 | CC(=O)NNC(C(=O)O)c1ccc(C#N)cc1 | -1.958 | -2.025 | >99 |
| C=C(O)NNC(C(=O)O)c1ccc(C#N)cc1 | CC(=O)NNC(C(=O)O)c1ccc(C#N)cc1 | -1.054 | -1.107 | >99 |